**Calculated conformers (gas phase, atoms numbered as in the SMILES, hydrogens last, ±0.1 kcal/mol)**

**C=CC/C=C\C[Si](C)(C)C**

| conformer | shape | energy above the lowest (kcal/mol) |
| --- | --- | --- |
| 1 | C1-C2-C3-C4 -8°; C2-C3-C4-C5 127°; C4-C5-C6-Si7 -95°; C5-C6-Si7-C8 -48° | 0.00 |
| 2 | C1-C2-C3-C4 -10°; C2-C3-C4-C5 102°; C4-C5-C6-Si7 97°; C5-C6-Si7-C8 56° | 0.02 |
| 3 | C1-C2-C3-C4 117°; C2-C3-C4-C5 116°; C4-C5-C6-Si7 94°; C5-C6-Si7-C8 174° | 0.03 |
| 4 | C1-C2-C3-C4 117°; C2-C3-C4-C5 122°; C4-C5-C6-Si7 -101°; C5-C6-Si7-C8 61° | 0.04 |
| 5 | C1-C2-C3-C4 7°; C2-C3-C4-C5 -117°; C4-C5-C6-Si7 109°; C5-C6-Si7-C8 60° | 0.28 |

**Sc1cccc(-c2ccccc2)c1**

| conformer | shape | energy above the lowest (kcal/mol) |
| --- | --- | --- |
| 1 | H14-S1-C2-C3 179°; C5-C6-C7-C8 140° | 0.00 |
| 2 | H14-S1-C2-C3 1°; C5-C6-C7-C8 141° | 0.01 |

**C=Cc1cc(N)c2ncc([N+](=O)[O-])cc2n1**

| conformer | shape | energy above the lowest (kcal/mol) |
| --- | --- | --- |
| 1 | C1-C2-C3-C4 -179°; C4-C5-N6-H21 18°; C9-C10-N11-O12 0° | 0.00 |
| 2 | C1-C2-C3-C4 -3°; C4-C5-N6-H21 19°; C9-C10-N11-O12 -179° | 0.26 |

**CC(=O)NCc1onc([C@@H](C)C(C)C)c1C#CC(N)=O**

| conformer | shape | energy above the lowest (kcal/mol) |
| --- | --- | --- |
| 1 | C1-C2-N4-C5 -172°; C2-N4-C5-C6 105°; N4-C5-C6-O7 122°; N8-C9-C10-C11 -51°; C9-C10-C12-C13 54°; hydrogen bond N19-H···O3 1.98 Å | 0.00 |
| 2 | C1-C2-N4-C5 -171°; C2-N4-C5-C6 107°; N4-C5-C6-O7 122°; N8-C9-C10-C11 133°; C9-C10-C12-C13 -63°; hydrogen bond N19-H···O3 1.98 Å | 0.39 |
| 3 | C1-C2-N4-C5 -171°; C2-N4-C5-C6 107°; N4-C5-C6-O7 120°; N8-C9-C10-C11 137°; C9-C10-C12-C13 172°; hydrogen bond N19-H···O3 1.97 Å | 0.51 |
| 4 | C1-C2-N4-C5 10°; C2-N4-C5-C6 80°; N4-C5-C6-O7 174°; N8-C9-C10-C11 -18°; C9-C10-C12-C13 165°; hydrogen bond N19-H···O3 1.94 Å | 1.09 |
| 5 | C1-C2-N4-C5 10°; C2-N4-C5-C6 84°; N4-C5-C6-O7 167°; N8-C9-C10-C11 133°; C9-C10-C12-C13 -63°; hydrogen bond N19-H···O3 1.94 Å | 1.66 |